Bond dissociation enthalpies, calculated (isolated molecules, 298.15 K, some bonds left out, ±0.02 eV):

O=CC=C=CF

| bond | radicals formed | bond dissociation enthalpy (eV) |
| --- | --- | --- |
| C-C | [CH]=O + [CH]=C=CF | 3.180 |
| C-H | O=C[C]=C=CF + [H] | 3.896 |
| C-H | O=[C]C=C=CF + [H] | 3.992 |
| C-F | [CH]=C=CC=O + [F] | 4.071 |
| C-H | O=CC=C=[C]F + [H] | 4.301 |

O=CC=C=Cc1ccc([N+](=O)[O-])cc1

| bond | radicals formed | bond dissociation enthalpy (eV) |
| --- | --- | --- |
| C-C | [CH]=O + [CH]=C=Cc1ccc([N+](=O)[O-])cc1 | 2.992 |
| C-N | O=CC=C=Cc1cc[c]cc1 + O=[N+][O-] | 3.180 |
| C-H | O=CC=C=[C]c1ccc([N+](=O)[O-])cc1 + [H] | 3.664 |
| C-H | O=C[C]=C=Cc1ccc([N+](=O)[O-])cc1 + [H] | 3.751 |
| C-H | O=[C]C=C=Cc1ccc([N+](=O)[O-])cc1 + [H] | 3.971 |
| C-C | [CH]=C=CC=O + O=[N+]([O-])c1cc[c]cc1 | 4.064 |
| C-H | O=CC=C=Cc1[c]cc([N+](=O)[O-])cc1 + [H] | 4.938 |
| C-H | O=CC=C=Cc1c[c]c([N+](=O)[O-])cc1 + [H] | 5.016 |

O=[N+]([O-])C=C=CCc1ccccc1

| bond | radicals formed | bond dissociation enthalpy (eV) |
| --- | --- | --- |
| C-N | O=[N+][O-] + [CH]=C=CCc1ccccc1 | 2.128 |
| C-C | [CH]=C=C[N+](=O)[O-] + [CH2]c1ccccc1 | 3.001 |
| C-H | O=[N+]([O-])C=C=C[CH]c1ccccc1 + [H] | 3.532 |
| C-H | O=[N+]([O-])C=C=[C]Cc1ccccc1 + [H] | 3.785 |
| C-C | [CH2]C=C=C[N+](=O)[O-] + [c]1ccccc1 | 3.951 |
| C-H | O=[N+]([O-])[C]=C=CCc1ccccc1 + [H] | 4.519 |
| C-H | O=[N+]([O-])C=C=CCc1[c]cccc1 + [H] | 4.885 |
| C-H | O=[N+]([O-])C=C=CCc1c[c]ccc1 + [H] | 4.889 |
| C-H | O=[N+]([O-])C=C=CCc1cc[c]cc1 + [H] | 4.902 |

O=[N+]([O-])c1ccc(C=C=CCO)cc1

| bond | radicals formed | bond dissociation enthalpy (eV) |
| --- | --- | --- |
| C-C | [CH]=C=Cc1ccc([N+](=O)[O-])cc1 + [CH2]O | 3.037 |
| C-H | O=[N+]([O-])c1ccc(C=C=C[CH]O)cc1 + [H] | 3.497 |
| C-O | [CH2]C=C=Cc1ccc([N+](=O)[O-])cc1 + [OH] | 3.520 |
| C-H | O=[N+]([O-])c1ccc(C=C=[C]CO)cc1 + [H] | 3.619 |
| C-H | O=[N+]([O-])c1ccc([C]=C=CCO)cc1 + [H] | 3.760 |
| C-C | O=[N+]([O-])c1cc[c]cc1 + [CH]=C=CCO | 4.188 |
| O-H | [O]CC=C=Cc1ccc([N+](=O)[O-])cc1 + [H] | 4.582 |
| C-H | O=[N+]([O-])c1c[c]c(C=C=CCO)cc1 + [H] | 4.933 |
| C-H | O=[N+]([O-])c1[c]cc(C=C=CCO)cc1 + [H] | 5.006 |

OB(O)C=C=CBr

| bond | radicals formed | bond dissociation enthalpy (eV) |
| --- | --- | --- |
| C-Br | [CH]=C=CB(O)O + [Br] | 2.436 |
| C-H | OB(O)[C]=C=CBr + [H] | 3.657 |
| C-H | OB(O)C=C=[C]Br + [H] | 4.056 |
| C-B | O[B]O + [CH]=C=CBr | 4.202 |
| O-H | [O]B(O)C=C=CBr + [H] | 5.077 |
| B-O | [OH] + O[B]C=C=CBr | 6.555 |

OB(O)C=C=CC1CC1

| bond | radicals formed | bond dissociation enthalpy (eV) |
| --- | --- | --- |
| C-H | OB(O)[C]=C=CC1CC1 + [H] | 3.636 |
| C-H | OB(O)C=C=[C]C1CC1 + [H] | 3.731 |
| C-C | [CH]=C=CB(O)O + [CH]1CC1 | 3.834 |
| C-B | O[B]O + [CH]=C=CC1CC1 | 4.167 |
| C-H | OB(O)C=C=C[C]1CC1 + [H] | 4.262 |
| C-H | OB(O)C=C=CC1[CH]C1 + [H] | 4.709 |
| O-H | [O]B(O)C=C=CC1CC1 + [H] | 5.032 |
| B-O | [OH] + O[B]C=C=CC1CC1 | 6.532 |

OC=C=Cc1ccc(Cl)cc1

| bond | radicals formed | bond dissociation enthalpy (eV) |
| --- | --- | --- |
| C-O | [OH] + [CH]=C=Cc1ccc(Cl)cc1 | 3.391 |
| C-H | OC=C=[C]c1ccc(Cl)cc1 + [H] | 3.642 |
| O-H | [O]C=C=Cc1ccc(Cl)cc1 + [H] | 3.730 |
| C-H | O[C]=C=Cc1ccc(Cl)cc1 + [H] | 3.906 |
| C-C | [CH]=C=CO + Clc1cc[c]cc1 | 4.059 |
| C-Cl | OC=C=Cc1cc[c]cc1 + [Cl] | 4.214 |
| C-H | OC=C=Cc1[c]cc(Cl)cc1 + [H] | 4.910 |
| C-H | OC=C=Cc1c[c]c(Cl)cc1 + [H] | 4.958 |

[SiH3]C=C=CCl

| bond | radicals formed | bond dissociation enthalpy (eV) |
| --- | --- | --- |
| C-Cl | [CH]=C=C[SiH3] + [Cl] | 3.084 |
| C-Si | [SiH3] + [CH]=C=CCl | 3.321 |
| C-H | [SiH3][C]=C=CCl + [H] | 3.533 |
| Si-H | [SiH2]C=C=CCl + [H] | 3.921 |
| C-H | [SiH3]C=C=[C]Cl + [H] | 4.090 |